Isomers of C7H14 (calculated, gas phase, 298.15 K, machine-learned potential, ±0.17 kcal/mol)

isomer: enthalpy above the lowest of these (kcal/mol)
C[C@H]1CCC[C@H]1C: 1.5
C[C@H]1CCC[C@@H]1C: 0.0